Molecules relaxed and distorted: computed positions (Å); atoms in the order of the SMILES, hydrogens last

## CSc1cc(N)no1

0.308 eV higher:
14
positions
C 2.434 1.604 0.590
S 0.720 2.036 0.760
C -0.005 0.526 0.148
C -1.256 0.052 0.369
C -1.270 -1.170 -0.454
N -2.221 -2.074 -0.543
N -0.060 -1.351 -1.040
O 0.693 -0.265 -0.632
H 2.692 1.465 -0.469
H 2.982 2.515 0.967
H 2.679 0.726 1.194
H -2.062 0.431 0.961
H -2.105 -2.743 -1.288
H -3.184 -1.702 -0.523

Relaxed:
14
positions
C 2.437 1.614 0.576
S 0.687 2.025 0.735
C -0.020 0.549 0.158
C -1.258 0.028 0.357
C -1.241 -1.156 -0.432
N -2.246 -2.101 -0.523
N -0.096 -1.334 -1.044
O 0.698 -0.231 -0.664
H 2.699 1.446 -0.464
H 2.974 2.479 0.956
H 2.679 0.739 1.172
H -2.039 0.402 0.992
H -2.101 -2.750 -1.280
H -3.171 -1.709 -0.537

## O=C(O)C/C=N/CO

Relaxed:
15
positions
O 0.239 1.751 3.149
C 0.143 1.381 2.011
O 0.055 2.233 0.992
C 0.113 -0.114 1.698
C 0.026 -0.592 0.283
N -0.064 0.207 -0.701
C -0.154 -0.305 -2.040
O -0.123 -1.715 -2.061
H -0.012 1.716 0.157
H -0.728 -0.530 2.256
H 0.999 -0.548 2.164
H 0.039 -1.670 0.134
H 0.682 0.115 -2.602
H -1.086 0.073 -2.464
H -0.125 -2.004 -2.975

2.542 eV higher:
15
positions
O 0.268 1.863 3.491
C 0.143 1.381 2.011
O 0.055 2.233 0.992
C 0.113 -0.114 1.698
C 0.026 -0.592 0.283
N -0.064 0.207 -0.701
C -0.154 -0.305 -2.040
O -0.123 -1.715 -2.061
H -0.012 1.716 0.157
H -0.728 -0.530 2.256
H 0.999 -0.548 2.164
H 0.039 -1.670 0.134
H 0.682 0.115 -2.602
H -1.086 0.073 -2.464
H -0.125 -2.004 -2.975